# Geometry (calculated, gas phase, Å, at the energy minimum)

22
C8H12OS
C -1.374 -0.687 0.471
C -2.159 1.087 -1.087
H -1.589 -1.391 1.267
C 0.216 0.345 -1.142
H 0.818 -1.156 1.891
C -2.347 0.111 0.029
C -0.753 1.148 -1.584
H 0.894 0.568 1.473
H 3.238 0.673 1.901
C 0.025 -0.675 -0.062
C 3.290 -0.367 1.566
H -2.785 -0.476 -2.757
H -3.341 0.047 0.452
H 3.158 -1.021 2.434
S -3.317 0.717 -2.465
H -0.550 1.869 -2.366
C 1.014 -0.448 1.076
H -2.494 2.080 -0.777
O 2.320 -0.631 0.580
H 1.213 0.425 -1.555
H 0.260 -1.666 -0.468
H 4.264 -0.553 1.124

Structure: COC[C@@H]1C=C[C@@H](S)C=C1

44
C15H22N4O2S
H -1.273 2.730 1.787
H -2.861 1.374 3.124
N 1.212 0.720 0.533
H 4.934 -1.269 -0.743
O -0.425 -1.939 0.722
H -0.812 0.303 1.917
H -3.025 -1.016 2.115
O -0.196 1.546 -1.040
H -4.479 1.165 0.548
C 4.863 -0.334 -1.306
H 2.307 1.716 -0.889
H 3.622 0.376 -2.757
C 2.391 0.794 -0.311
N -2.364 -4.320 -2.528
C 3.645 0.834 0.548
H 1.570 -0.375 -1.927
S -1.276 -4.014 -1.295
H 3.662 -0.056 1.188
H 5.790 0.802 0.284
H -2.237 2.482 0.342
C 4.890 0.842 -0.332
C -3.172 1.759 2.149
C -0.017 1.035 0.057
C -4.093 0.745 1.482
C -3.349 -0.551 1.179
C 2.450 -0.388 -1.284
N -3.176 -3.332 -2.717
C -1.920 -2.478 -0.989
C -1.388 -1.588 0.066
C -2.953 -2.286 -1.875
C -1.943 2.027 1.290
H 3.619 1.705 1.205
H -4.007 -1.263 0.679
H -3.575 -1.410 -1.957
H 5.720 -0.298 -1.978
H -3.708 2.691 2.332
H 4.928 1.776 -0.899
H 1.241 0.093 1.321
H 2.424 -1.316 -0.702
H -4.953 0.533 2.117
C -1.182 0.736 0.985
C -2.108 -0.281 0.314
H -2.423 0.135 -0.647
N 3.648 -0.403 -2.109

Structure: O=C(N[C@H]1CCCNC1)[C@H]1CCCC[C@@H]1C(=O)c1cnns1